**Computed conformers (gas phase, atoms numbered as in the SMILES, hydrogens last, ±0.004 eV)**

NN[C@H]1C[C@H](F)c2nc(CC(O)O)oc21

conformer: shape | ΔE (eV)
1: H16-N1-N2-C3 -32°; N1-N2-C3-C4 -71°; N8-C9-C10-C11 48°; C9-C10-C11-O12 -61°; C10-C11-O12-H26 46°; hydrogen bond O12-H···N8 2.02 Å | 0.000
2: H16-N1-N2-C3 84°; N1-N2-C3-C4 178°; N8-C9-C10-C11 46°; C9-C10-C11-O12 -61°; C10-C11-O12-H26 46°; hydrogen bond O12-H···N8 2.02 Å | 0.036
3: H16-N1-N2-C3 153°; N1-N2-C3-C4 -67°; N8-C9-C10-C11 -7°; C9-C10-C11-O12 -63°; C10-C11-O12-H26 65°; hydrogen bond O13-H···N8 2.20 Å | 0.044
4: H16-N1-N2-C3 155°; N1-N2-C3-C4 -59°; N8-C9-C10-C11 -17°; C9-C10-C11-O12 62°; C10-C11-O12-H26 -63°; hydrogen bond O12-H···N8 2.09 Å | 0.059
5: H16-N1-N2-C3 86°; N1-N2-C3-C4 180°; N8-C9-C10-C11 -9°; C9-C10-C11-O12 -63°; C10-C11-O12-H26 64°; hydrogen bond O13-H···N8 2.19 Å | 0.075

NN[C@H]1C[C@@H](F)c2nc(CC(O)O)oc21

1: H16-N1-N2-C3 30°; N1-N2-C3-C4 -51°; N8-C9-C10-C11 -45°; C9-C10-C11-O12 -63°; C10-C11-O12-H26 171°; hydrogen bond O13-H···N8 2.02 Å | 0.000
2: H16-N1-N2-C3 34°; N1-N2-C3-C4 -173°; N8-C9-C10-C11 -46°; C9-C10-C11-O12 -63°; C10-C11-O12-H26 170°; hydrogen bond O13-H···N8 2.02 Å | 0.011
3: H16-N1-N2-C3 -156°; N1-N2-C3-C4 -177°; N8-C9-C10-C11 -45°; C9-C10-C11-O12 -63°; C10-C11-O12-H26 171°; hydrogen bond O13-H···N8 2.02 Å | 0.013
4: H16-N1-N2-C3 -88°; N1-N2-C3-C4 -67°; N8-C9-C10-C11 -45°; C9-C10-C11-O12 -64°; C10-C11-O12-H26 170°; hydrogen bond O13-H···N8 2.00 Å | 0.049
5: H16-N1-N2-C3 87°; N1-N2-C3-C4 -176°; N8-C9-C10-C11 6°; C9-C10-C11-O12 -64°; C10-C11-O12-H26 61°; hydrogen bond O12-H···N8 2.20 Å | 0.066